Computed acidities of CC(C)(C)CC(O)CON=O (isolated molecules, 298.15 K, machine-learned potential, ±2 kJ/mol)

ion formed: atom | deprotonation enthalpy (kJ/mol)
CC(C)(C)CC([O-])CON=O: O | 1508.0